Bond lengths and angles, calculated (gas phase, atoms numbered as in the SMILES, hydrogens last)

**CC[C@@](N)(C#N)CNC(C)=O**

bond     length (Å)
C1-C2    1.521
C2-C3    1.531
C3-N4    1.463
C3-C5    1.482
C5#N6    1.157
C3-C7    1.538
C7-N8    1.438
N8-C9    1.362
C9-C10   1.508
C9=O11   1.219
C1-H12   1.090
C1-H13   1.088
C1-H14   1.088
C2-H15   1.090
C2-H16   1.093
N4-H17   1.012
N4-H18   1.013
C7-H19   1.092
C7-H20   1.087
N8-H21   1.004
C10-H22  1.088
C10-H23  1.087
C10-H24  1.088

angle       value (degrees)
C1-C2-C3    114.5
C2-C3-N4    108.6
C2-C3-C5    109.2
C2-C3-C7    112.8
N4-C3-C5    111.5
N4-C3-C7    107.3
C5-C3-C7    107.4
C3-C5-N6    178.2
C3-C7-N8    111.1
C7-N8-C9    122.2
N8-C9-C10   115.3
N8-C9-O11   122.8
C10-C9-O11  121.9

**CC[C@@](N)(C#N)CP(C)C**

bond     length (Å)
C1-C2    1.521
C2-C3    1.534
C3-N4    1.457
C3-C5    1.488
C5#N6    1.158
C3-C7    1.534
C7-P8    1.855
P8-C9    1.835
P8-C10   1.834
C1-H11   1.090
C1-H12   1.089
C1-H13   1.088
C2-H14   1.091
C2-H15   1.091
N4-H16   1.014
N4-H17   1.011
C7-H18   1.093
C7-H19   1.092
C9-H20   1.089
C9-H21   1.089
C9-H22   1.091
C10-H23  1.088
C10-H24  1.090
C10-H25  1.091

angle      value (degrees)
C1-C2-C3   114.2
C2-C3-N4   109.6
C2-C3-C5   108.1
C2-C3-C7   109.8
N4-C3-C5   111.8
N4-C3-C7   108.4
C5-C3-C7   109.1
C3-C5-N6   179.0
C3-C7-P8   115.0
C7-P8-C9   97.7
C7-P8-C10  100.8
C9-P8-C10  99.1

**CC[C@@](N)(C#N)CS(C)(=O)=O**

bond    length (Å)
C1-C2   1.521
C2-C3   1.538
C3-N4   1.452
C3-C5   1.487
C5#N6   1.157
C3-C7   1.533
C7-S8   1.790
S8-C9   1.764
S8=O10  1.432
S8=O11  1.437
C1-H12  1.088
C1-H13  1.090
C1-H14  1.089
C2-H15  1.091
C2-H16  1.091
N4-H17  1.014
N4-H18  1.011
C7-H19  1.090
C7-H20  1.090
C9-H21  1.088
C9-H22  1.086
C9-H23  1.086

angle      value (degrees)
C1-C2-C3   113.7
C2-C3-N4   109.7
C2-C3-C5   107.7
C2-C3-C7   107.7
N4-C3-C5   112.8
N4-C3-C7   108.9
C5-C3-C7   110.0
C3-C5-N6   179.0
C3-C7-S8   118.0
C7-S8-C9   105.6
C7-S8-O10  106.0
C7-S8-O11  108.4
C9-S8-O10  107.7
C9-S8-O11  108.1